Conformers, computed (gas phase, atoms numbered as in the SMILES, hydrogens last, machine-learned potential, ±0.4 kJ/mol)

**OCc1cc(-c2ccc(C(F)(F)F)cc2)n[nH]1**

{"conformer": "1", "shape": "H18-O1-C2-C3 65°; O1-C2-C3-C4 -138°; C4-C5-C6-C7 -1°; C8-C9-C10-F11 112°", "relative_energy_kj_per_mol": 0.00}
{"conformer": "2", "shape": "H18-O1-C2-C3 -179°; O1-C2-C3-C4 -179°; C4-C5-C6-C7 179°; C8-C9-C10-F11 -30°", "relative_energy_kj_per_mol": 1.82}
{"conformer": "3", "shape": "H18-O1-C2-C3 -52°; O1-C2-C3-C4 -42°; C4-C5-C6-C7 178°; C8-C9-C10-F11 -89°", "relative_energy_kj_per_mol": 6.94}

**CC(=O)O/C=C(\O)Cc1ccc(C#N)cc1**

{"conformer": "1", "shape": "C1-C2-O4-C5 -180°; C2-O4-C5-C6 177°; C5-C6-O7-H21 -1°; C5-C6-C8-C9 115°; C6-C8-C9-C10 -73°", "relative_energy_kj_per_mol": 0.00}
{"conformer": "2", "shape": "C1-C2-O4-C5 179°; C2-O4-C5-C6 176°; C5-C6-O7-H21 1°; C5-C6-C8-C9 -115°; C6-C8-C9-C10 -87°", "relative_energy_kj_per_mol": 0.08}
{"conformer": "3", "shape": "C1-C2-O4-C5 -180°; C2-O4-C5-C6 -174°; C5-C6-O7-H21 2°; C5-C6-C8-C9 -113°; C6-C8-C9-C10 93°", "relative_energy_kj_per_mol": 0.08}
{"conformer": "4", "shape": "C1-C2-O4-C5 -180°; C2-O4-C5-C6 -179°; C5-C6-O7-H21 0°; C5-C6-C8-C9 -1°; C6-C8-C9-C10 -86°", "relative_energy_kj_per_mol": 0.31}

**NC(=O)c1nccc(S)n1**

{"conformer": "1", "shape": "H11-N1-C2-O3 -178°; N1-C2-C4-N5 -3°; C7-C8-S9-H15 180°", "relative_energy_kj_per_mol": 0.00}
{"conformer": "2", "shape": "H11-N1-C2-O3 -179°; N1-C2-C4-N5 180°; C7-C8-S9-H15 -180°", "relative_energy_kj_per_mol": 5.05}
{"conformer": "3", "shape": "H11-N1-C2-O3 180°; N1-C2-C4-N5 180°; C7-C8-S9-H15 0°", "relative_energy_kj_per_mol": 7.15}